Enthalpies of isomers (calculated, gas phase, 298.15 K)

C8H14O2S (±0.9 kJ/mol)

| isomer | ΔH relative to the lowest isomer listed (kJ/mol) |
| --- | --- |
| C=C[C@H](CCO)OC/C=C\S | 0 |
| C=C[C@H](CCO)OC/C=C/S | 1 |

C12H21NO (±1 kJ/mol)

| isomer | ΔH relative to the lowest isomer listed (kJ/mol) |
| --- | --- |
| C[C@]12CCCC[C@H]1CO[C@H]1NCC[C@H]12 | 26 |
| C[C@]12CCCC[C@H]1CO[C@@H]1NCC[C@@H]12 | 0 |
| C[C@]12CCCC[C@H]1CO[C@H]1NCC[C@@H]12 | 27 |
| C[C@]12CCCC[C@@H]1CO[C@H]1NCC[C@H]12 | 1 |

C8H9F2OP (±2 kJ/mol)

| isomer | ΔH relative to the lowest isomer listed (kJ/mol) |
| --- | --- |
| FC(F)[P@H]COc1ccccc1 | 100 |
| FC(F)C[P@H]Oc1ccccc1 | 0 |

C5H10N2S (±0.8 kJ/mol)

| isomer | ΔH relative to the lowest isomer listed (kJ/mol) |
| --- | --- |
| C1N[C@H]2CCS[C@H]2N1 | 0 |
| C1N[C@H]2SCC[C@@H]2N1 | 60 |